Geometry of CC(=O)COC(=O)[C@H](N)Cl, C5H8ClNO3 (computed, isolated molecules, Å, at the energy minimum)

18
CC(=O)COC(=O)[C@H](N)Cl
C 0.2161 -0.3806 2.2509
C 1.5916 -0.1111 1.7203
O 2.5278 0.2024 2.4171
C 1.8523 -0.2529 0.2260
O 0.7076 -0.6493 -0.5403
C -0.1338 0.3360 -0.8609
O 0.0011 1.4901 -0.5555
C -1.3162 -0.1863 -1.6497
N -1.7838 0.8072 -2.5154
Cl -2.5183 -0.7201 -0.3435
H -0.1445 -1.3495 1.9070
H -0.4777 0.3696 1.8702
H 0.2415 -0.3424 3.3348
H 2.5852 -1.0412 0.0807
H 2.2471 0.6899 -0.1449
H -1.0808 -1.1095 -2.1645
H -1.8781 1.6972 -2.0466
H -2.6371 0.5507 -2.9858

Rotational constants (GHz): 2.139, 0.666, 0.573